Bond strengths of CC(=O)N1CCC(O)C1 (calculated, gas phase, 298.15 K, ±0.02 eV):

bond,radicals formed,bond dissociation enthalpy (eV)
C-C,[CH3] + O=[C]N1CCC(O)C1,3.817
C-N,C[C]=O + OC1CC[N]C1,3.944
C-O,CC(=O)N1C[CH]CC1 + [OH],4.139
C-H,[CH2]C(=O)N1CCC(O)C1 + [H],4.305
C-H,CC(=O)N1[CH]CC(O)C1 + [H],3.980
C-H,CC(=O)N1C[CH]C(O)C1 + [H],4.349
C-H,CC(=O)N1CC[C](O)C1 + [H],4.172
O-H,CC(=O)N1CCC([O])C1 + [H],4.609
C-H,CC(=O)N1[CH]C(O)CC1 + [H],3.960